Relaxed molecules: calculated positions (Å); atoms in the order of the SMILES, hydrogens last

O1: at (3.159, 3.867, -1.400)
N2: at (2.706, 2.927, -2.037)
O3: at (2.688, 2.860, -3.257)
C4: at (2.148, 1.799, -1.283)
C5: at (2.175, 1.839, 0.103)
C6: at (1.646, 0.768, 0.807)
C7: at (1.095, -0.329, 0.140)
C8: at (0.486, -1.469, 0.906)
C9: at (-0.900, -1.154, 1.466)
O10: at (-0.718, -0.202, 2.508)
C11: at (-1.862, -0.650, 0.433)
C12: at (-2.643, -1.638, -0.381)
C13: at (-3.336, -0.830, 0.681)
C14: at (1.089, -0.334, -1.256)
C15: at (1.616, 0.727, -1.980)
H16: at (2.602, 2.693, 0.603)
H17: at (1.646, 0.783, 1.888)
H18: at (0.398, -2.339, 0.257)
H19: at (1.126, -1.741, 1.746)
H20: at (-1.305, -2.084, 1.887)
H21: at (-1.579, 0.168, 2.715)
H22: at (-1.561, 0.263, -0.063)
H23: at (-2.843, -1.398, -1.414)
H24: at (-2.482, -2.687, -0.180)
H25: at (-3.629, -1.349, 1.583)
H26: at (-4.006, -0.045, 0.366)
H27: at (0.667, -1.179, -1.783)
H28: at (1.620, 0.735, -3.059)

Bonds of each atom but hydrogen, with their lengths:
O1: N2 1.223
N2: O1 1.223, O3 1.222, C4 1.467
O3: N2 1.222
C4: N2 1.467, C5 1.387, C15 1.385
C5: C4 1.387, C6 1.387, H16 1.078
C6: C5 1.387, C7 1.397, H17 1.081
C7: C6 1.397, C8 1.502, C14 1.396
C8: C7 1.502, C9 1.528, H18 1.089, H19 1.090
C9: C8 1.528, O10 1.423, C11 1.499, H20 1.098
O10: C9 1.423, H21 0.960
C11: C9 1.499, C12 1.500, C13 1.506, H22 1.082
C12: C11 1.500, C13 1.504, H23 1.079, H24 1.080
C13: C11 1.506, C12 1.504, H25 1.081, H26 1.079
C14: C7 1.396, C15 1.388, H27 1.082
C15: C4 1.385, C14 1.388, H28 1.079

Double bond: O1=N2
Aromatic bonds: C4:C5, C4:C15, C5:C6, C6:C7, C7:C14, C14:C15

SMILES: O=[N+]([O-])c1ccc(C[C@@H](O)C2CC2)cc1

O1: at (0.523, -3.469, -0.080)
C2: at (0.380, -2.122, -0.044)
C3: at (1.306, -1.135, 0.058)
C4: at (0.710, 0.171, 0.057)
C5: at (-0.638, 0.097, -0.048)
O6: at (-1.613, 1.072, -0.090)
C7: at (-1.221, 2.362, -0.008)
F8: at (-2.306, 3.105, -0.072)
F9: at (-0.589, 2.628, 1.133)
F10: at (-0.408, 2.709, -1.002)
S11: at (-1.239, -1.520, -0.146)
H12: at (1.459, -3.676, -0.018)
H13: at (2.367, -1.312, 0.130)
H14: at (1.270, 1.088, 0.129)

Bonds of each atom but hydrogen, with their lengths:
O1: C2 1.355, H12 0.961
C2: O1 1.355, C3 1.357, S11 1.730
C3: C2 1.357, C4 1.436, H13 1.078
C4: C3 1.436, C5 1.354, H14 1.077
C5: C4 1.354, O6 1.379, S11 1.728
O6: C5 1.379, C7 1.351
C7: O6 1.351, F8 1.317, F9 1.331, F10 1.330
F8: C7 1.317
F9: C7 1.331
F10: C7 1.330
S11: C2 1.730, C5 1.728

Aromatic bonds: C2:C3, C2:S11, C3:C4, C4:C5, C5:S11

SMILES: Oc1ccc(OC(F)(F)F)s1

C1: at (2.168, -0.854, -3.405)
C2: at (0.843, -0.770, -2.724)
C3: at (-0.081, 0.159, -2.990)
C4: at (-1.388, 0.268, -2.313)
O5: at (-2.137, 1.188, -2.586)
C6: at (-1.775, -0.744, -1.249)
C7: at (-1.102, -0.435, 0.068)
C8: at (-1.189, 0.837, 0.623)
C9: at (-0.584, 1.141, 1.842)
C10: at (0.122, 0.154, 2.522)
O11: at (0.748, 0.340, 3.716)
C12: at (0.654, 1.627, 4.293)
C13: at (0.217, -1.126, 1.979)
C14: at (-0.389, -1.410, 0.767)
H15: at (2.292, -1.825, -3.888)
H16: at (2.976, -0.756, -2.678)
H17: at (2.277, -0.075, -4.155)
H18: at (0.644, -1.510, -1.957)
H19: at (0.100, 0.922, -3.738)
H20: at (-1.515, -1.754, -1.567)
H21: at (-2.857, -0.686, -1.148)
H22: at (-1.735, 1.611, 0.098)
H23: at (-0.671, 2.141, 2.239)
H24: at (1.196, 1.574, 5.232)
H25: at (-0.385, 1.897, 4.488)
H26: at (1.111, 2.382, 3.652)
H27: at (0.767, -1.881, 2.522)
H28: at (-0.310, -2.410, 0.359)

Bonds of each atom but hydrogen, with their lengths:
C1: C2 1.492, H15 1.092, H16 1.091, H17 1.087
C2: C1 1.492, C3 1.337, H18 1.084
C3: C2 1.337, C4 1.476, H19 1.084
C4: C3 1.476, O5 1.217, C6 1.519
O5: C4 1.217
C6: C4 1.519, C7 1.511, H20 1.090, H21 1.088
C7: C6 1.511, C8 1.391, C14 1.396
C8: C7 1.391, C9 1.394, H22 1.083
C9: C8 1.394, C10 1.391, H23 1.079
C10: C9 1.391, O11 1.361, C13 1.394
O11: C10 1.361, C12 1.414
C12: O11 1.414, H24 1.085, H25 1.091, H26 1.091
C13: C10 1.394, C14 1.384, H27 1.080
C14: C7 1.396, C13 1.384, H28 1.083

Double bonds: C2=C3, C4=O5
Aromatic bonds: C7:C8, C7:C14, C8:C9, C9:C10, C10:C13, C13:C14

SMILES: C/C=C/C(=O)Cc1ccc(OC)cc1

C1: at (1.972, -0.214, 0.005)
C2: at (0.625, 0.412, -0.324)
C3: at (-0.518, -0.369, 0.309)
C4: at (-1.872, 0.260, 0.069)
Cl5: at (-3.131, -0.597, 0.985)
Cl6: at (-2.290, 0.265, -1.659)
H7: at (2.145, -0.231, 1.080)
H8: at (2.018, -1.242, -0.356)
H9: at (2.787, 0.339, -0.458)
H10: at (0.486, 0.452, -1.404)
H11: at (0.599, 1.444, 0.035)
H12: at (-0.377, -0.422, 1.390)
H13: at (-0.541, -1.393, -0.067)
H14: at (-1.906, 1.294, 0.393)

Bonds of each atom but hydrogen, with their lengths:
C1: C2 1.521, H7 1.089, H8 1.091, H9 1.088
C2: C1 1.521, C3 1.522, H10 1.090, H11 1.093
C3: C2 1.522, C4 1.512, H12 1.091, H13 1.091
C4: C3 1.512, Cl5 1.777, Cl6 1.778, H14 1.084
Cl5: C4 1.777
Cl6: C4 1.778

SMILES: CCCC(Cl)Cl

C1: at (-3.223, -0.092, 0.189)
C2: at (-2.122, 0.182, -0.220)
C3: at (-0.752, 0.438, -0.657)
C4: at (0.253, -0.282, 0.254)
O5: at (-0.010, -1.674, 0.280)
C6: at (1.645, -0.099, -0.253)
C7: at (2.568, 0.627, 0.372)
H8: at (-4.206, -0.307, 0.527)
H9: at (-0.547, 1.508, -0.647)
H10: at (-0.621, 0.078, -1.679)
H11: at (0.173, 0.139, 1.262)
H12: at (-0.942, -1.789, 0.485)
H13: at (1.869, -0.594, -1.192)
H14: at (2.356, 1.108, 1.317)
H15: at (3.559, 0.754, -0.040)

Bonds of each atom but hydrogen, with their lengths:
C1: C2 1.206, H8 1.061
C2: C1 1.206, C3 1.461
C3: C2 1.461, C4 1.536, H9 1.090, H10 1.091
C4: C3 1.536, O5 1.417, C6 1.493, H11 1.095
O5: C4 1.417, H12 0.961
C6: C4 1.493, C7 1.330, H13 1.085
C7: C6 1.330, H14 1.081, H15 1.081

Double bond: C6=C7
Triple bond: C1#C2

SMILES: C#CC[C@@H](O)C=C

C1: at (-1.556, -2.182, -0.070)
C2: at (-1.357, -0.999, -0.644)
C3: at (0.011, -0.450, -0.961)
C4: at (0.263, -0.375, -2.466)
C5: at (-0.636, 0.570, -3.234)
C6: at (-0.589, 0.450, -4.734)
O7: at (-1.341, 1.389, -2.684)
N8: at (0.252, 0.853, -0.368)
C9: at (0.439, 0.988, 0.991)
C10: at (0.663, 0.006, 1.887)
C11: at (0.936, 0.296, 3.253)
C12: at (1.163, 0.520, 4.420)
C13: at (1.430, 0.801, 5.828)
H14: at (-2.550, -2.545, 0.147)
H15: at (-0.725, -2.820, 0.206)
H16: at (-2.195, -0.362, -0.903)
H17: at (0.756, -1.136, -0.552)
H18: at (0.173, -1.371, -2.905)
H19: at (1.290, -0.045, -2.643)
H20: at (-0.976, -0.525, -5.033)
H21: at (0.441, 0.508, -5.084)
H22: at (-1.185, 1.236, -5.187)
H23: at (-0.293, 1.584, -0.795)
H24: at (0.443, 2.016, 1.328)
H25: at (0.635, -1.035, 1.596)
H26: at (1.786, 1.822, 5.956)
H27: at (0.532, 0.678, 6.431)
H28: at (2.194, 0.129, 6.219)

Bonds of each atom but hydrogen, with their lengths:
C1: C2 1.330, H14 1.080, H15 1.083
C2: C1 1.330, C3 1.508, H16 1.084
C3: C2 1.508, C4 1.528, N8 1.452, H17 1.092
C4: C3 1.528, C5 1.514, H18 1.092, H19 1.093
C5: C4 1.514, C6 1.506, O7 1.213
C6: C5 1.506, H20 1.091, H21 1.089, H22 1.085
O7: C5 1.213
N8: C3 1.452, C9 1.378, H23 1.007
C9: N8 1.378, C10 1.348, H24 1.082
C10: C9 1.348, C11 1.423, H25 1.081
C11: C10 1.423, C12 1.210
C12: C11 1.210, C13 1.460
C13: C12 1.460, H26 1.089, H27 1.089, H28 1.090

Double bonds: C1=C2, C5=O7, C9=C10
Triple bond: C11#C12

SMILES: C=C[C@@H](CC(C)=O)N/C=C/C#CC